# Computed dissociation curves (isolated molecules, molecules kept rigid in the shapes that they have in contact, zero with the same shapes far apart, ±0.4 kJ/mol)

## CC#CC#[N+][O-] and O, O···H

distance (Å): energy (kJ/mol)
- 1.61: -4
- 1.81: -15
- 2.01: -17
- 2.21: -16
- 2.41: -14
- 2.71: -11
- 3.01: -8
- 3.51: -5
- 4.01: -3
- 5.01: -2
- 6.01: -1
- 8.01: -1

## CSC and c1ccccc1, S···C

- 3.36: -6
- 3.56: -13
- 3.76: -14
- 3.96: -13
- 4.16: -12
- 4.46: -9
- 4.76: -7
- 5.26: -4
- 5.76: -2
- 6.76: -1
- 7.76: 0
- 9.76: 0

## CC(C)=O and CC(=O)O, O···H

- 1.38: -11
- 1.58: -37
- 1.78: -43
- 1.98: -40
- 2.18: -34
- 2.48: -26
- 2.78: -19
- 3.28: -11
- 3.78: -7
- 4.78: -3
- 5.78: -2
- 7.78: -1

## O=C(Br)CCCl and C#N, Cl···C

- 3.02: -10
- 3.22: -16
- 3.42: -17
- 3.62: -17
- 3.82: -15
- 4.12: -12
- 4.42: -9
- 4.92: -6
- 5.42: -4
- 6.42: -2
- 7.42: -1
- 9.42: -1